Calculated electron affinities of radicals (isolated molecules, 298.15 K, machine-learned potential, ±0.5 kcal/mol):

radical: anion | electron affinity (kcal/mol)
CN(C)[C]1CC(=O)NC1=O: CN(C)[C-]1CC(=O)NC1=O | 34.7
N[C](CF)C(=O)NCC1CO1: N[C-](CF)C(=O)NCC1CO1 | 35.7
CC(=O)C[C]1CNC1=O: CC(=O)C[C-]1CNC1=O | 45.1
[CH2]C(=O)NCNS(C)(=O)=O: [CH2-]C(=O)NCNS(C)(=O)=O | 46.7
CC(=O)[CH]C1CNC1=O: CC(=O)[CH-]C1CNC1=O | 49.0
[CH2]C(=O)CC1CNC1=O: [CH2-]C(=O)CC1CNC1=O | 49.7
CN(C)C1[CH]C(=O)NC1=O: CN(C)C1[CH-]C(=O)NC1=O | 53.4
[CH2]S(=O)(=O)NCNC(C)=O: [CH2-]S(=O)(=O)NCNC(C)=O | 58.0
CS(=O)(=O)c1cccnc1O[O]: CS(=O)(=O)c1cccnc1O[O-] | 63.3
[CH2]S(=O)(=O)c1cccnc1OO: [CH2-]S(=O)(=O)c1cccnc1OO | 65.0
CC(=O)CC1C[N]C1=O: CC(=O)CC1C[N-]C1=O | 70.2
CC[N]S(=O)(=O)c1cccc(C2CC2)c1: CC[N-]S(=O)(=O)c1cccc(C2CC2)c1 | 72.4
[C]#CCOCCc1ccccc1: [C-]#CCOCCc1ccccc1 | 75.2
NC(CF)C(=O)[N]CC1CO1: NC(CF)C(=O)[N-]CC1CO1 | 76.6
CC(=O)NC[N]S(C)(=O)=O: CC(=O)NC[N-]S(C)(=O)=O | 79.8
CC(=O)[N]CNS(C)(=O)=O: CC(=O)[N-]CNS(C)(=O)=O | 81.9